# Conformers, computed (isolated molecules, atoms numbered as in the SMILES, hydrogens last, from a machine-learned potential, ±0.1 kcal/mol)

## N#CCCC(=O)C[C@H](O)CCl

conformer: shape, ΔE (kcal/mol)
1: C2-C3-C4-C5 -180°; C3-C4-C5-O6 -3°; C4-C5-C7-C8 -101°; C5-C7-C8-O9 54°; C7-C8-O9-H19 -176°, 0.00
2: C2-C3-C4-C5 -70°; C3-C4-C5-O6 -15°; C4-C5-C7-C8 -180°; C5-C7-C8-O9 -60°; C7-C8-O9-H19 66°; hydrogen bond O9-H···O6 2.12 Å, 0.10
3: C2-C3-C4-C5 70°; C3-C4-C5-O6 4°; C4-C5-C7-C8 159°; C5-C7-C8-O9 62°; C7-C8-O9-H19 -55°; hydrogen bond O9-H···O6 2.03 Å, 0.34
4: C2-C3-C4-C5 179°; C3-C4-C5-O6 3°; C4-C5-C7-C8 -175°; C5-C7-C8-O9 -169°; C7-C8-O9-H19 -74°, 0.36
5: C2-C3-C4-C5 -68°; C3-C4-C5-O6 -22°; C4-C5-C7-C8 174°; C5-C7-C8-O9 -168°; C7-C8-O9-H19 -174°, 0.87

## CC(C)(C)[C@]1(Cl)CSCC[C@H](Cc2nccnn2)[C@H]2OCCC[C@@H]21

1: C1-C2-C5-Cl6 -40°; C10-C11-C12-C13 58°; C11-C12-C13-N14 69°, 0.00
2: C1-C2-C5-Cl6 -41°; C10-C11-C12-C13 57°; C11-C12-C13-N14 -108°, 0.34
3: C1-C2-C5-Cl6 -162°; C10-C11-C12-C13 168°; C11-C12-C13-N14 -63°, 1.91
4: C1-C2-C5-Cl6 -167°; C10-C11-C12-C13 -55°; C11-C12-C13-N14 -79°, 2.27

## CC(C)(C)[C@]1(Cl)CSCC[C@@H](Cc2nccnn2)[C@H]2OCCC[C@H]21

1: C1-C2-C5-Cl6 -58°; C10-C11-C12-C13 -176°; C11-C12-C13-N14 -147°; C11 on C19 axial; C5 on C24 equatorial, 0.00
2: C1-C2-C5-Cl6 61°; C10-C11-C12-C13 -175°; C11-C12-C13-N14 35°; C11 on C19 axial; C5 on C24 equatorial, 0.59
3: C1-C2-C5-Cl6 61°; C10-C11-C12-C13 -68°; C11-C12-C13-N14 -70°; C11 on C19 axial; C5 on C24 equatorial, 0.81
4: C1-C2-C5-Cl6 -59°; C10-C11-C12-C13 -70°; C11-C12-C13-N14 104°; C11 on C19 axial; C5 on C24 equatorial, 1.42

## CC[C@@H]1C[C@H](/N=N/[C@]2(Oc3ncn[nH]3)CC[C@@H](F)C[C@@H]2NN)C1

1: C1-C2-C3-C4 -68°; C4-C5-N6-N7 128°; N6-N7-C8-O9 16°; N7-C8-O9-C10 52°; C8-O9-C10-N11 24°; N7 on C8 equatorial; O9 on C8 axial; F18 on C17 equatorial; N21 on C20 axial, 0.00
2: C1-C2-C3-C4 -67°; C4-C5-N6-N7 14°; N6-N7-C8-O9 163°; N7-C8-O9-C10 -56°; C8-O9-C10-N11 -10°; N7 on C8 equatorial; O9 on C8 axial; F18 on C17 equatorial; N21 on C20 axial; hydrogen bond N21-H···N6 2.21 Å, 1.76
3: C1-C2-C3-C4 171°; C4-C5-N6-N7 122°; N6-N7-C8-O9 150°; N7-C8-O9-C10 -60°; C8-O9-C10-N11 -3°; N7 on C8 equatorial; O9 on C8 axial; F18 on C17 equatorial; N21 on C20 axial, 2.12
4: C1-C2-C3-C4 173°; C4-C5-N6-N7 -119°; N6-N7-C8-O9 -29°; N7-C8-O9-C10 -57°; C8-O9-C10-N11 -68°; N7 on C8 equatorial; O9 on C8 axial; F18 on C17 equatorial; N21 on C20 axial, 5.58
5: C1-C2-C3-C4 172°; C4-C5-N6-N7 136°; N6-N7-C8-O9 -15°; N7-C8-O9-C10 -54°; C8-O9-C10-N11 -28°; N7 on C8 equatorial; O9 on C8 axial; F18 on C17 equatorial; N21 on C20 axial, 5.75

## C[C@H]1[C@H](C(=O)O)CN[C@@H]1S(=O)(=O)Nc1ncno1

1: C2-C3-C4-O5 3°; C3-C4-O6-H24 180°; N8-C9-S10-O11 -178°; C9-S10-N13-C14 -86°; S10-N13-C14-N15 36°; hydrogen bond N8-H···N15 2.13 Å, 0.00
2: C2-C3-C4-O5 -10°; C3-C4-O6-H24 178°; N8-C9-S10-O11 56°; C9-S10-N13-C14 92°; S10-N13-C14-N15 -34°, 0.32
3: C2-C3-C4-O5 13°; C3-C4-O6-H24 -179°; N8-C9-S10-O11 -75°; C9-S10-N13-C14 -84°; S10-N13-C14-N15 -148°, 1.62
4: C2-C3-C4-O5 -130°; C3-C4-O6-H24 180°; N8-C9-S10-O11 -49°; C9-S10-N13-C14 85°; S10-N13-C14-N15 144°, 2.03
5: C2-C3-C4-O5 -136°; C3-C4-O6-H24 178°; N8-C9-S10-O11 58°; C9-S10-N13-C14 -83°; S10-N13-C14-N15 -149°, 2.21

## NC(=O)c1cccc2ccc(N)cc12

1: H15-N1-C2-O3 -9°; N1-C2-C4-C5 38°; C10-C11-N12-H22 161°, 0.00
2: H15-N1-C2-O3 -11°; N1-C2-C4-C5 -138°; C10-C11-N12-H22 -31°, 1.14